## Calculated enthalpies of isomers (isolated molecules, 298.15 K)

### C20H27NO (±0.3 kcal/mol)

isomer	ΔH relative to the lowest isomer listed (kcal/mol)
C[C@H]1CCC[C@H](OCCc2ccc3ccccc3c2)C[C@H]1N	0.6
C[C@H]1CCC[C@@H](OCCc2ccc3ccccc3c2)C[C@@H]1N	0.0
C[C@H]1CCC[C@H](OCCc2ccc3ccccc3c2)C[C@@H]1N	2.9
C[C@H]1CCC[C@@H](OCCc2ccc3ccccc3c2)C[C@H]1N	1.8

### C7H11NO3S (±0.5 kcal/mol)

isomer	ΔH relative to the lowest isomer listed (kcal/mol)
CC(=O)ON1CC[C@H](S)CC1=O	35.8
COC(=O)N1CC[C@H](S)CC1=O	6.5
C[S@](=O)[C@@H]1CCC=C[C@H]1[N+](=O)[O-]	103.0
C=C(/C=C\NC(C)=O)S(C)(=O)=O	35.5
CS[C@H]1C(=O)NC(=O)[C@@H]1CCO	0.0
CC(=O)C[C@H](C#N)CS(C)(=O)=O	29.6

### C15H23N3O3S (±0.3 kcal/mol)

isomer	ΔH relative to the lowest isomer listed (kcal/mol)
C[C@H](OCc1cncnc1O)[C@H]1CCCS[C@H]2NC[C@@H](O)[C@@H]12	2.0
C[C@H](OCc1cncnc1O)[C@H]1CCCS[C@H]2NC[C@H](O)[C@@H]12	0.0
C[C@H](OCc1cncnc1O)[C@H]1CCCS[C@@H]2NC[C@H](O)[C@H]12	0.0
C[C@H](OCc1cncnc1O)[C@H]1CCCS[C@H]2NC[C@@H](O)[C@H]12	2.3

### C4H6N2O3 (±0.4 kcal/mol)

isomer	ΔH relative to the lowest isomer listed (kcal/mol)
N#CCNC(=O)COO	64.6
NC(=O)[C@H]1C[C@@H]1[N+](=O)[O-]	63.8
N#C[C@H](O)C(=O)OCN	7.9
C/C=N/C(=O)C[N+](=O)[O-]	71.3
O=C1CC[C@H]([N+](=O)[O-])N1	46.0
NC(=O)/C=C\C[N+](=O)[O-]	60.4
N#CCOC(=O)NCO	0.0
NC(=O)C[C@H](C=O)N=O	46.8

### C4H4O2 (±0.3 kcal/mol)

isomer	ΔH relative to the lowest isomer listed (kcal/mol)
O=C(O)C1=CC1	20.9
C#CCC(=O)O (carboxymethylacetylene)	1.2
C#CC(=O)OC (methoxycarbonylacetylene)	15.7
O=C(O)C1C=C1	16.5
C#COC(C)=O (acetoxyacetylene)	20.6
CC#CC(=O)O	0.0
C#C[C@H]1COO1	102.3
O=C=CCC=O	1.8

### C9H10BFO3 (±0.2 kcal/mol)

isomer	ΔH relative to the lowest isomer listed (kcal/mol)
OB(O)/C=C/OCc1ccc(F)cc1	0.6
OB(O)/C=C\OCc1ccc(F)cc1	0.0

### C9H16S2 (±0.2 kcal/mol)

isomer	ΔH relative to the lowest isomer listed (kcal/mol)
C1CC[C@H]2CSCS[C@@H]2CC1	0.0
C1CC[C@H]2CSCS[C@H]2CC1	0.4

### C6H7NO (±0.18 kcal/mol)

isomer	ΔH relative to the lowest isomer listed (kcal/mol)
C=COC/C=C\C#N	0.7
C=COC/C=C/C#N	0.0